Conformers, calculated (gas phase, atoms numbered as in the SMILES, hydrogens last, machine-learned potential, ±0.1 kcal/mol)

CC(=O)CCOc1ccc2ccncc2c1:

{"conformer": "1", "shape": "C1-C2-C4-C5 174°; C2-C4-C5-O6 -179°; C4-C5-O6-C7 180°; C5-O6-C7-C8 180°", "delta_e_kcal_per_mol": 0.00}
{"conformer": "2", "shape": "C1-C2-C4-C5 -42°; C2-C4-C5-O6 -58°; C4-C5-O6-C7 179°; C5-O6-C7-C8 180°", "delta_e_kcal_per_mol": 0.93}
{"conformer": "3", "shape": "C1-C2-C4-C5 173°; C2-C4-C5-O6 -179°; C4-C5-O6-C7 -79°; C5-O6-C7-C8 178°", "delta_e_kcal_per_mol": 1.14}
{"conformer": "4", "shape": "C1-C2-C4-C5 179°; C2-C4-C5-O6 180°; C4-C5-O6-C7 180°; C5-O6-C7-C8 0°", "delta_e_kcal_per_mol": 1.65}
{"conformer": "5", "shape": "C1-C2-C4-C5 111°; C2-C4-C5-O6 -78°; C4-C5-O6-C7 92°; C5-O6-C7-C8 180°", "delta_e_kcal_per_mol": 1.85}

N[C@H](CS)c1ccncc1:

{"conformer": "1", "shape": "H11-N1-C2-C3 -175°; N1-C2-C3-S4 61°; C2-C3-S4-H16 68°; N1-C2-C5-C6 -148°", "delta_e_kcal_per_mol": 0.00}
{"conformer": "2", "shape": "H11-N1-C2-C3 56°; N1-C2-C3-S4 -62°; C2-C3-S4-H16 -69°; N1-C2-C5-C6 -158°", "delta_e_kcal_per_mol": 0.51}
{"conformer": "3", "shape": "H11-N1-C2-C3 -173°; N1-C2-C3-S4 69°; C2-C3-S4-H16 -144°; N1-C2-C5-C6 -153°", "delta_e_kcal_per_mol": 1.40}
{"conformer": "4", "shape": "H11-N1-C2-C3 -175°; N1-C2-C3-S4 174°; C2-C3-S4-H16 65°; N1-C2-C5-C6 64°", "delta_e_kcal_per_mol": 1.71}
{"conformer": "5", "shape": "H11-N1-C2-C3 177°; N1-C2-C3-S4 177°; C2-C3-S4-H16 -71°; N1-C2-C5-C6 -136°", "delta_e_kcal_per_mol": 1.90}

N/C=C\C(=O)OCC1CC1:

{"conformer": "1", "shape": "H11-N1-C2-C3 178°; C2-C3-C4-O5 0°; C3-C4-O6-C7 180°; C4-O6-C7-C8 77°; O6-C7-C8-C9 145°; hydrogen bond N1-H···O5 1.99 Å", "delta_e_kcal_per_mol": 0.00}
{"conformer": "2", "shape": "H11-N1-C2-C3 1°; C2-C3-C4-O5 0°; C3-C4-O6-C7 -180°; C4-O6-C7-C8 180°; O6-C7-C8-C9 82°; hydrogen bond N1-H···O5 1.99 Å", "delta_e_kcal_per_mol": 0.15}
{"conformer": "3", "shape": "H11-N1-C2-C3 -1°; C2-C3-C4-O5 0°; C3-C4-O6-C7 -179°; C4-O6-C7-C8 179°; O6-C7-C8-C9 -35°; hydrogen bond N1-H···O5 1.99 Å", "delta_e_kcal_per_mol": 0.85}
{"conformer": "4", "shape": "H11-N1-C2-C3 167°; C2-C3-C4-O5 -178°; C3-C4-O6-C7 -180°; C4-O6-C7-C8 -180°; O6-C7-C8-C9 -150°", "delta_e_kcal_per_mol": 3.07}

FC/C=C/C=C/c1ccco1:

{"conformer": "1", "shape": "F1-C2-C3-C4 -121°; C3-C4-C5-C6 179°; C5-C6-C7-C8 180°", "delta_e_kcal_per_mol": 0.00}
{"conformer": "2", "shape": "F1-C2-C3-C4 -122°; C3-C4-C5-C6 179°; C5-C6-C7-C8 -2°", "delta_e_kcal_per_mol": 1.23}
{"conformer": "3", "shape": "F1-C2-C3-C4 122°; C3-C4-C5-C6 -29°; C5-C6-C7-C8 177°", "delta_e_kcal_per_mol": 2.99}
{"conformer": "4", "shape": "F1-C2-C3-C4 122°; C3-C4-C5-C6 -29°; C5-C6-C7-C8 -10°", "delta_e_kcal_per_mol": 4.29}